Calculated bond lengths and angles (gas phase, atoms numbered as in the SMILES, hydrogens last)

**c1cc(CCCc2cocn2)c2nscc2c1**

bond	length (Å)
C1:C2	1.428
C2:C3	1.369
C3-C4	1.500
C4-C5	1.533
C5-C6	1.528
C6-C7	1.489
C7:C8	1.351
C8:O9	1.371
O9:C10	1.348
C10:N11	1.288
C3:C12	1.432
C12:N13	1.342
N13:S14	1.626
S14:C15	1.682
C15:C16	1.388
C16:C17	1.424
C17:C1	1.364
N11:C7	1.398
C16:C12	1.434

angle	value (degrees)
C2-C1-C17	121.4
C1-C2-C3	122.9
C2-C3-C4	122.7
C2-C3-C12	116.7
C4-C3-C12	120.6
C3-C4-C5	113.4
C4-C5-C6	113.6
C5-C6-C7	112.8
C6-C7-C8	130.0
C6-C7-N11	121.8
C8-C7-N11	108.2
C7-C8-O9	108.7
C8-O9-C10	103.7
O9-C10-N11	115.1

**CC(C)CCCCCC(C)(C)C**

bond	length (Å)
C1-C2	1.524
C2-C3	1.524
C2-C4	1.527
C4-C5	1.522
C5-C6	1.522
C6-C7	1.523
C7-C8	1.523
C8-C9	1.535
C9-C10	1.527
C9-C11	1.528
C9-C12	1.527

angle	value (degrees)
C1-C2-C3	110.2
C1-C2-C4	112.0
C3-C2-C4	110.2
C2-C4-C5	114.8
C4-C5-C6	112.8
C5-C6-C7	113.0
C6-C7-C8	112.2
C7-C8-C9	116.6
C8-C9-C10	110.8
C8-C9-C11	108.0
C8-C9-C12	110.8
C10-C9-C11	108.8
C10-C9-C12	109.5
C11-C9-C12	108.9

**N#C[C@H]1SC[C@H](C(=O)O)[C@@H]1S(N)(=O)=O**

bond	length (Å)
N1#C2	1.157
C2-C3	1.464
C3-S4	1.824
S4-C5	1.822
C5-C6	1.532
C6-C7	1.508
C7=O8	1.207
C7-O9	1.335
C6-C10	1.530
C10-S11	1.823
S11-N12	1.621
S11=O13	1.426
S11=O14	1.426
C10-C3	1.533

angle	value (degrees)
N1-C2-C3	177.6
C2-C3-S4	111.7
C2-C3-C10	109.4
S4-C3-C10	106.3
C3-S4-C5	94.5
S4-C5-C6	106.5
C5-C6-C7	114.3
C5-C6-C10	108.9
C7-C6-C10	113.7
C6-C7-O8	124.8
C6-C7-O9	112.0
O8-C7-O9	123.1
C6-C10-S11	113.4
C6-C10-C3	105.1

**N#C[C@H]1SC[C@@H](C(=O)O)[C@H]1S(N)(=O)=O**

bond	length (Å)
N1#C2	1.157
C2-C3	1.464
C3-S4	1.816
S4-C5	1.807
C5-C6	1.534
C6-C7	1.513
C7=O8	1.207
C7-O9	1.334
C6-C10	1.558
C10-S11	1.805
S11-N12	1.610
S11=O13	1.426
S11=O14	1.427
C10-C3	1.544

angle	value (degrees)
N1-C2-C3	179.4
C2-C3-S4	109.5
C2-C3-C10	114.7
S4-C3-C10	104.4
C3-S4-C5	88.8
S4-C5-C6	105.3
C5-C6-C7	109.8
C5-C6-C10	107.2
C7-C6-C10	116.2
C6-C7-O8	124.8
C6-C7-O9	111.8
O8-C7-O9	123.2
C6-C10-S11	118.6
C6-C10-C3	109.8

**C=C/C=C/CO[C@H](C=C)[C@H]1CO1**

bond	length (Å)
C1=C2	1.338
C2-C3	1.453
C3=C4	1.338
C4-C5	1.500
C5-O6	1.413
O6-C7	1.423
C7-C8	1.499
C8=C9	1.332
C7-C10	1.500
C10-C11	1.459
C11-O12	1.431
O12-C10	1.427

angle	value (degrees)
C1-C2-C3	123.2
C2-C3-C4	123.3
C3-C4-C5	124.7
C4-C5-O6	113.5
C5-O6-C7	113.2
O6-C7-C8	110.7
O6-C7-C10	106.1
C8-C7-C10	111.5
C7-C8-C9	123.5
C7-C10-C11	120.5
C7-C10-O12	115.8
C11-C10-O12	59.5
C10-C11-O12	59.2
C11-O12-C10	61.4